Computed enthalpies of isomers of C5H4FN3O (gas phase, 298.15 K, machine-learned potential, ±0.009 eV)

isomer	ΔH relative to the lowest isomer listed (eV)
O/N=C\c1nnccc1F	0.015
O/N=C/c1nnccc1F	0.000